Proton affinities, calculated (isolated molecules, 298.15 K, from a machine-learned potential, ±0.5 kcal/mol)

C=CCC(CN)=NO:

| ion formed | atom | proton affinity (kcal/mol) |
| --- | --- | --- |
| C=CCC(C[NH3+])=NO | N | 222.0 |
| C=CCC(CN)=[NH+]O | N | 221.6 |

CS(=O)(=O)CC(=O)CN:

| ion formed | atom | proton affinity (kcal/mol) |
| --- | --- | --- |
| CS(=O)(=O)CC(=O)C[NH3+] | N | 217.7 |